**Computed vibrations (isolated molecules, harmonic)**

C#CC[C@H]1C(=O)OC[C@H]1CCl, C8H9ClO2

Vibrational wavenumbers, cm⁻¹: 61, 74, 105, 124, 169, 195, 237, 279, 344, 381, 411, 503, 582, 609, 648, 658, 686, 711, 788, 815, 895, 904, 947, 977, 996, 1043, 1084, 1105, 1165, 1181, 1194, 1233, 1247, 1271, 1307, 1324, 1345, 1378, 1392, 1416, 1486, 1500, 1525, 1850, 2176, 3035, 3063, 3066, 3075, 3091, 3110, 3126, 3150, 3462
Zero-point energy: 97.9 kcal/mol
Entropy at 298.15 K (vibrations below 60 cm^-1 counted as 60): 428.8 J/(mol K)
Rotational constants (GHz): 1.195, 0.831, 0.670

C#CC[C@H]1C(=O)OC[C@H]1CO, C8H10O3

Vibrational wavenumbers, cm⁻¹: 59, 75, 109, 141, 177, 210, 235, 254, 297, 341, 384, 455, 474, 592, 607, 650, 658, 717, 737, 827, 888, 909, 960, 972, 1013, 1036, 1087, 1094, 1126, 1174, 1186, 1209, 1237, 1253, 1270, 1286, 1324, 1342, 1374, 1393, 1406, 1467, 1487, 1528, 1532, 1843, 2177, 2998, 3039, 3060, 3063, 3067, 3105, 3106, 3159, 3462, 3860
Zero-point energy: 106.5 kcal/mol
Entropy at 298.15 K (vibrations below 60 cm^-1 counted as 60): 429.5 J/(mol K)
Rotational constants (GHz): 1.292, 1.005, 0.647

C#CC[C@H]1C(=O)OC[C@H]1F, C7H7FO2

Vibrational wavenumbers, cm⁻¹: 57, 83, 120, 187, 228, 239, 332, 372, 435, 490, 592, 618, 649, 661, 730, 777, 834, 890, 933, 958, 1004, 1010, 1094, 1105, 1162, 1180, 1232, 1256, 1262, 1325, 1345, 1378, 1393, 1413, 1483, 1510, 1858, 2180, 3046, 3069, 3073, 3119, 3127, 3154, 3464
Zero-point energy: 80.7 kcal/mol
Entropy at 298.15 K (vibrations below 60 cm^-1 counted as 60): 396.7 J/(mol K)
Rotational constants (GHz): 2.215, 1.032, 0.803

C#CC[C@H]1C(=O)OC[C@@H]1F, C7H7FO2

Vibrational wavenumbers, cm⁻¹: 58, 76, 112, 173, 227, 249, 334, 371, 415, 520, 578, 653, 660, 672, 740, 762, 838, 874, 905, 972, 1006, 1049, 1085, 1116, 1121, 1203, 1219, 1255, 1271, 1312, 1345, 1373, 1383, 1424, 1480, 1507, 1852, 2178, 3058, 3087, 3106, 3109, 3110, 3155, 3459
Zero-point energy: 80.7 kcal/mol
Entropy at 298.15 K (vibrations below 60 cm^-1 counted as 60): 397.5 J/(mol K)
Rotational constants (GHz): 1.688, 1.228, 1.031

C#CC[C@H]1C(=O)OC[C@H]1P(C)C, C9H13O2P

Vibrational wavenumbers, cm⁻¹: 53, 59, 77, 117, 160, 182, 194, 221, 232, 239, 252, 278, 331, 351, 410, 448, 572, 605, 620, 645, 657, 694, 720, 730, 748, 826, 849, 874, 916, 932, 947, 966, 981, 1016, 1073, 1076, 1145, 1176, 1208, 1232, 1244, 1282, 1304, 1323, 1335, 1340, 1386, 1403, 1464, 1471, 1475, 1477, 1482, 1530, 1845, 2179, 3018, 3028, 3032, 3048, 3056, 3076, 3102, 3113, 3120, 3121, 3126, 3127, 3465
Zero-point energy: 126.9 kcal/mol
Entropy at 298.15 K (vibrations below 60 cm^-1 counted as 60): 475.9 J/(mol K)
Rotational constants (GHz): 0.899, 0.806, 0.535

C#CC[C@H]1C(=O)OC[C@@H]1[N+](=O)[O-], C7H7NO4

Vibrational wavenumbers, cm⁻¹: 35, 48, 76, 109, 168, 176, 250, 262, 330, 344, 446, 455, 577, 583, 645, 651, 673, 690, 735, 779, 828, 869, 946, 985, 1018, 1064, 1087, 1107, 1167, 1182, 1216, 1243, 1273, 1308, 1346, 1362, 1383, 1407, 1427, 1478, 1532, 1607, 1865, 2179, 3064, 3071, 3078, 3097, 3117, 3168, 3461
Zero-point energy: 87.2 kcal/mol
Entropy at 298.15 K (vibrations below 60 cm^-1 counted as 60): 436.9 J/(mol K)
Rotational constants (GHz): 1.264, 0.811, 0.626